**Enthalpies of isomers (calculated, gas phase, 298.15 K)**

C8H11N3OS2 (±0.6 kcal/mol)

isomer: relative enthalpy (kcal/mol)
- CSc1cc(NC(C)=O)c(SC)nn1: 3.2
- O=C(Nc1cc[nH]c1)S[C@@H]1CCSN1: 0.0

C13H20F3NO6S (±0.3 kcal/mol)

- CS(=O)(=O)[C@@H]1CCCC[C@@H]1OC(=O)[C@]1(O)C[C@H](OC(F)(F)F)CN1: 2.5
- CS(=O)(=O)[C@@H]1CCCC[C@@H]1OC(=O)[C@@]1(O)C[C@H](OC(F)(F)F)CN1: 1.1
- CS(=O)(=O)[C@@H]1CCCC[C@@H]1OC(=O)[C@@]1(O)C[C@@H](OC(F)(F)F)CN1: 0.5
- CS(=O)(=O)[C@@H]1CCCC[C@@H]1OC(=O)[C@]1(O)C[C@@H](OC(F)(F)F)CN1: 0.0

C7H7NO (±0.19 kcal/mol)

- CC#CC/C(O)=C\C#N: 1.6
- CC#CC/C(O)=C/C#N: 0.0

C5H9NO4S (±0.5 kcal/mol)

- COC(=O)COC(=O)[C@@H](N)S: 7.3
- CC(=O)O[C@@H](N)C(=O)OCS: 0.0

C8H15BO2S (±0.2 kcal/mol)

- OB(O)[C@@H]1C[C@H]2CCC[C@H]2CS1: 7.7
- OB(O)[C@@H]1C[C@@H]2CCC[C@@H]2CS1: 2.6
- OB(O)[C@@H]1C[C@@H]2CCC[C@H]2CS1: 1.3
- OB(O)[C@@H]1C[C@H]2CCC[C@@H]2CS1: 0.0

C5H10O2S (±0.18 kcal/mol)

- CS[C@@H]1C[C@@H](O)CO1: 0.4
- CS[C@@H]1C[C@H](O)CO1: 0.0